## Vibrations, computed (isolated molecules, harmonic)

### C=Cc1nsnc1O[C@]12CCCCC[C@H]1CNC[C@@H]2Br, C14H20BrN3OS

Vibrational wavenumbers, cm⁻¹: 22, 42, 70, 90, 94, 106, 142, 152, 171, 186, 214, 223, 238, 251, 291, 310, 334, 344, 362, 377, 413, 437, 465, 490, 511, 516, 585, 601, 627, 642, 650, 664, 708, 744, 779, 795, 796, 810, 820, 858, 868, 893, 915, 928, 942, 951, 967, 973, 983, 1003, 1024, 1032, 1044, 1054, 1081, 1101, 1126, 1135, 1159, 1171, 1190, 1215, 1240, 1248, 1252, 1256, 1273, 1289, 1318, 1323, 1328, 1341, 1347, 1369, 1374, 1378, 1384, 1389, 1398, 1400, 1410, 1426, 1436, 1477, 1483, 1488, 1490, 1498, 1500, 1503, 1513, 1516, 1550, 1675, 3021, 3025, 3032, 3034, 3036, 3039, 3040, 3063, 3066, 3074, 3075, 3088, 3090, 3109, 3112, 3147, 3168, 3185, 3270, 3509
Zero-point energy: 209.8 kcal/mol
Entropy at 298.15 K (vibrations below 60 cm^-1 counted as 60): 576.0 J/(mol K)
Rotational constants (GHz): 0.330, 0.248, 0.193

### C=Cc1nsnc1O[C@]12CCCCC[C@@H]1CNC[C@H]2Br, C14H20BrN3OS

Vibrational wavenumbers, cm⁻¹: 28, 46, 66, 81, 96, 105, 143, 152, 156, 175, 219, 233, 244, 265, 284, 307, 320, 334, 370, 383, 401, 439, 478, 490, 498, 516, 548, 551, 615, 633, 650, 675, 718, 741, 795, 799, 800, 817, 837, 853, 861, 877, 906, 923, 941, 951, 952, 975, 998, 1018, 1025, 1026, 1044, 1069, 1080, 1111, 1124, 1126, 1153, 1180, 1190, 1202, 1218, 1244, 1251, 1255, 1269, 1298, 1317, 1319, 1330, 1332, 1351, 1368, 1373, 1384, 1389, 1393, 1395, 1402, 1406, 1414, 1434, 1475, 1478, 1483, 1490, 1492, 1495, 1503, 1505, 1506, 1546, 1676, 3013, 3016, 3025, 3036, 3038, 3041, 3044, 3050, 3064, 3067, 3074, 3087, 3092, 3103, 3109, 3147, 3169, 3185, 3272, 3509
Zero-point energy: 209.5 kcal/mol
Entropy at 298.15 K (vibrations below 60 cm^-1 counted as 60): 579.6 J/(mol K)
Rotational constants (GHz): 0.344, 0.201, 0.177